Enthalpies of isomers (computed, isolated molecules, 298.15 K)

C10H18N2 (±0.9 kJ/mol)

isomer,ΔH relative to the lowest isomer listed (kJ/mol)
C1CN[C@@H]2[C@@H](C1)[C@@H]1CCCN[C@H]12,34
C1CN[C@@H]2[C@H](C1)[C@@H]1CCCN[C@H]12,21
C1CN[C@@H]2[C@@H](C1)[C@@H]1CCCN[C@@H]12,12
C1CN[C@@H]2[C@H](C1)[C@@H]1CCCN[C@@H]12,0

C13H12O (±3 kJ/mol)

isomer,ΔH relative to the lowest isomer listed (kJ/mol)
C#CC/C=C/c1cccc([C@@H]2CO2)c1,127
C#CCC(=O)c1cccc(C2CC2)c1,48
C#Cc1cccc(C(=O)CC2CC2)c1,42
C#CC/C=C/c1cccc(C(C)=O)c1,1
C#Cc1cccc(/C=C/CC(C)=O)c1,0

C6H9NO4S (±0.9 kJ/mol)

isomer,ΔH relative to the lowest isomer listed (kJ/mol)
C[C@@H]1C(=O)NC(=O)[C@@H]1S(C)(=O)=O,11
C[C@@H]1C(=O)NC(=O)[C@H]1S(C)(=O)=O,0